**Computed bonds broken and formed (isolated molecules, 298.15 K, bond dissociation enthalpies in kcal/mol, ±0.5 kcal/mol)**

O=NOC=CCO + O (water) → O=NO + OC=CCO: ΔH 0.1 kcal/mol
  broken: N-O in O=NOC=CCO 17.3, O-H in O (water) 118.6
  formed: N-O in O=NO 49.6, O-H in OC=CCO 86.2

O=[N+]([O-])C=CCC1CC1 + O (water) → O=[N+]([O-])C=CCO + C1CC1 (cyclopropane): ΔH 15.5 kcal/mol
  broken: C-C in O=[N+]([O-])C=CCC1CC1 83.7, O-H in O (water) 118.6
  formed: C-O in O=[N+]([O-])C=CCO 78.1, C-H in C1CC1 (cyclopropane) 108.7

O=[N+]([O-])CC=CBr + S (hydrogen sulfide) → SC=CBr + C[N+](=O)[O-] (nitromethane): ΔH 1.8 kcal/mol
  broken: C-C in O=[N+]([O-])CC=CBr 98.8, S-H in S (hydrogen sulfide) 90.9
  formed: C-S in SC=CBr 86.9, C-H in C[N+](=O)[O-] (nitromethane) 101.0